## Electron affinities of radicals (calculated, gas phase, 298.15 K, from a machine-learned potential, ±0.5 kcal/mol)

radical: anion; electron affinity (kcal/mol)
[CH2]C(=O)CC(C)=[N+]=[N-]: [CH2-]C(=O)CC(C)=[N+]=[N-]; 49.4
CC(=O)[CH]C(C)=[N+]=[N-]: CC(=O)[CH-]C(C)=[N+]=[N-]; 33.5
[C]#CC=CC=CCF: [C-]#CC=CC=CCF; 75.4
[CH2]S(=O)(=O)CNC(=O)CC=[N+]=[N-]: [CH2-]S(=O)(=O)CNC(=O)CC=[N+]=[N-]; 62.4
CS(=O)(=O)[CH]NC(=O)CC=[N+]=[N-]: CS(=O)(=O)[CH-]NC(=O)CC=[N+]=[N-]; 54.5
CS(=O)(=O)C[N]C(=O)CC=[N+]=[N-]: CS(=O)(=O)C[N-]C(=O)CC=[N+]=[N-]; 89.3
CS(=O)(=O)CNC(=O)[CH]C=[N+]=[N-]: CS(=O)(=O)CNC(=O)[CH-]C=[N+]=[N-]; 43.8
[O]C(=O)c1ncccc1CO: O=C([O-])c1ncccc1CO; 93.4
[O]Cc1cccnc1C(=O)O: O=C(O)c1ncccc1C[O-]; 57.3
[O]C(=O)c1csnn1: O=C([O-])c1csnn1; 92.2